Geometry, computed (gas phase, Å, at the energy minimum)

32
C11H20O
H -1.23 -1.07 1.52
H -0.56 0.59 3.18
H 1.19 1.83 0.99
C -0.06 0.59 -2.26
H 1.09 -3.28 3.28
C 0.17 -0.53 -0.03
H 1.20 -0.17 -0.10
H -1.94 -2.12 -0.47
C -2.57 -1.34 -0.88
C 0.95 1.60 2.02
H -0.73 1.15 -2.92
H 1.76 -1.24 2.16
O 1.15 1.30 -2.08
C 0.72 -1.53 2.16
C -2.11 -0.11 -1.11
H 2.08 0.51 -3.76
H 0.14 -0.38 -2.73
H -0.75 1.36 -0.43
H 0.82 2.54 2.55
H -2.79 0.62 -1.53
C -0.32 0.76 2.13
H 0.18 -1.54 -0.46
C 1.83 1.48 -3.31
C 0.36 -2.66 2.78
H 1.21 2.04 -4.02
H 1.81 1.09 2.46
H 2.74 2.03 -3.10
C -0.24 -0.62 1.45
H -3.59 -1.60 -1.10
C -0.70 0.37 -0.89
H -1.16 1.31 1.70
H -0.67 -2.98 2.80

Structure: C=C[C@@H](CC)C[C@H](C=C)COC